Calculated bond lengths and angles (isolated molecules, atoms numbered as in the SMILES, hydrogens last):

**C=CNC(=S)N[C@H]1CO1**

{"bond": "C1=C2", "length_angstrom": 1.332}
{"bond": "C2-N3", "length_angstrom": 1.394}
{"bond": "N3-C4", "length_angstrom": 1.356}
{"bond": "C4=S5", "length_angstrom": 1.654}
{"bond": "C4-N6", "length_angstrom": 1.374}
{"bond": "N6-C7", "length_angstrom": 1.417}
{"bond": "C7-C8", "length_angstrom": 1.457}
{"bond": "C8-O9", "length_angstrom": 1.431}
{"bond": "O9-C7", "length_angstrom": 1.429}

{"angle": "C1-C2-N3", "value_degrees": 122.7}
{"angle": "C2-N3-C4", "value_degrees": 124.5}
{"angle": "N3-C4-S5", "value_degrees": 125.8}
{"angle": "N3-C4-N6", "value_degrees": 113.0}
{"angle": "S5-C4-N6", "value_degrees": 121.3}
{"angle": "C4-N6-C7", "value_degrees": 121.9}
{"angle": "N6-C7-C8", "value_degrees": 118.9}
{"angle": "N6-C7-O9", "value_degrees": 116.0}
{"angle": "C8-C7-O9", "value_degrees": 59.5}
{"angle": "C7-C8-O9", "value_degrees": 59.3}
{"angle": "C8-O9-C7", "value_degrees": 61.2}

**O=C(O)c1ccnc(C(=O)O)c1**

{"bond": "O1=C2", "length_angstrom": 1.203}
{"bond": "C2-O3", "length_angstrom": 1.342}
{"bond": "C2-C4", "length_angstrom": 1.491}
{"bond": "C4:C5", "length_angstrom": 1.391}
{"bond": "C5:C6", "length_angstrom": 1.388}
{"bond": "C6:N7", "length_angstrom": 1.335}
{"bond": "N7:C8", "length_angstrom": 1.334}
{"bond": "C8-C9", "length_angstrom": 1.504}
{"bond": "C9=O10", "length_angstrom": 1.200}
{"bond": "C9-O11", "length_angstrom": 1.334}
{"bond": "C8:C12", "length_angstrom": 1.389}
{"bond": "C12:C4", "length_angstrom": 1.389}

{"angle": "O1-C2-O3", "value_degrees": 123.6}
{"angle": "O1-C2-C4", "value_degrees": 123.9}
{"angle": "O3-C2-C4", "value_degrees": 112.6}
{"angle": "C2-C4-C5", "value_degrees": 118.3}
{"angle": "C2-C4-C12", "value_degrees": 122.5}
{"angle": "C5-C4-C12", "value_degrees": 119.2}
{"angle": "C4-C5-C6", "value_degrees": 118.7}
{"angle": "C5-C6-N7", "value_degrees": 122.8}
{"angle": "C6-N7-C8", "value_degrees": 117.9}
{"angle": "N7-C8-C9", "value_degrees": 115.9}
{"angle": "N7-C8-C12", "value_degrees": 124.0}
{"angle": "C9-C8-C12", "value_degrees": 120.1}
{"angle": "C8-C9-O10", "value_degrees": 122.8}
{"angle": "C8-C9-O11", "value_degrees": 113.9}